Distorted molecules, calculated positions (Å) and forces (eV/Å, ±0.009). Atoms in the order of the SMILES, hydrogens last

# O=C(CS)SCBr

Energy above the relaxed shape: 0.62 eV

atom x y z Fx Fy Fz
O1 -1.23 0.11 0.34 0.70 0.07 -0.07
C2 -0.08 -0.31 0.22 -2.81 1.33 0.33
C3 0.16 -1.73 0.43 1.85 -3.24 -0.94
S4 -0.54 -2.75 -1.05 1.96 0.48 0.90
S5 1.22 0.75 -0.21 2.08 -1.51 -0.28
C6 0.47 2.30 -0.34 1.69 0.07 1.07
Br7 0.52 3.24 1.29 0.08 0.80 1.11
H8 1.25 -2.02 0.37 -1.08 0.50 0.28
H9 -0.28 -2.17 1.34 0.16 0.77 -0.57
H10 -1.74 -2.36 -0.82 -1.71 0.48 0.18
H11 0.99 2.87 -1.05 0.28 0.53 -0.94
H12 -0.52 2.13 -0.50 -3.21 -0.28 -1.07

# COCC[C@@H](N)Cl

Energy above the relaxed shape: 0.84 eV

atom x y z Fx Fy Fz
C1 2.54 0.23 -1.20 -2.70 -3.92 -0.29
O2 1.25 -0.31 -0.76 0.94 -0.33 0.09
C3 0.92 0.14 0.52 -1.37 3.09 -0.43
C4 -0.48 -0.39 0.91 1.70 3.54 1.17
C5 -1.53 -0.15 -0.10 -1.48 1.70 2.47
N6 -2.75 -0.73 0.29 0.72 -0.32 0.79
Cl7 -1.74 1.73 -0.26 0.08 -0.10 -0.05
H8 2.62 -0.35 -2.13 0.72 0.84 -0.09
H9 3.26 -0.04 -0.50 1.27 -0.32 0.86
H10 2.42 1.24 -1.26 0.03 2.98 -0.67
H11 0.82 1.30 0.42 0.32 -1.63 0.54
H12 1.69 -0.05 1.28 -0.15 -0.37 -0.13
H13 -0.36 -1.37 1.03 0.05 -3.85 0.50
H14 -0.70 0.07 1.92 -0.12 -0.39 -0.98
H15 -1.20 -0.37 -1.03 0.43 -0.95 -2.43
H16 -3.07 -0.42 1.22 0.34 -0.14 -0.73
H17 -3.47 -0.58 -0.37 -0.79 0.17 -0.63

# CC(=O)NCCc1ccncc1

Energy above the relaxed shape: 10.50 eV

atom x y z Fx Fy Fz
C1 -3.20 0.98 -0.29 -2.13 0.38 4.66
C2 -1.83 1.50 -0.27 -0.47 -3.93 5.74
O3 -1.50 2.37 -0.89 2.37 8.25 -7.53
N4 -0.83 1.24 0.75 -13.34 -8.04 1.71
C5 0.26 1.77 0.69 11.51 0.05 4.02
C6 1.36 0.77 -0.46 0.72 26.38 -3.54
C7 1.30 -0.41 -0.40 -1.91 -21.62 3.07
C8 0.33 -1.33 -0.99 1.34 3.71 -1.93
C9 0.46 -2.67 -0.70 -1.74 0.98 -1.01
N10 1.16 -3.28 0.18 2.07 -2.59 -0.32
C11 2.20 -2.57 0.69 -4.38 0.14 0.07
C12 1.99 -1.26 0.62 5.60 6.97 0.63
H13 -4.09 1.88 -0.30 2.81 -2.92 -0.74
H14 -3.20 0.06 -0.81 -0.91 -0.53 -1.68
H15 -3.27 0.52 0.76 -0.50 0.82 -1.14
H16 -1.01 0.36 1.35 0.73 2.30 -1.55
H17 0.46 2.82 0.69 -0.19 0.37 -1.14
H18 0.73 1.38 1.74 -0.03 1.26 -2.28
H19 0.87 1.47 -1.37 0.60 -2.87 1.52
H20 2.16 1.68 -0.34 -0.45 -3.46 0.42
H21 -0.26 -1.00 -1.93 0.85 -0.59 1.87
H22 -0.18 -3.14 -1.38 -1.20 -2.11 -0.34
H23 2.72 -3.02 1.47 1.50 -0.84 1.06
H24 2.94 -0.53 1.22 -2.87 -2.09 -1.59

# CC(C)c1ccc(CC(=O)O)cc1

Energy above the relaxed shape: 2.76 eV

atom x y z Fx Fy Fz
C1 -0.20 2.92 -1.97 -4.85 -9.58 3.88
C2 0.84 2.15 -1.05 -3.87 2.25 1.63
C3 2.02 1.84 -1.77 2.38 -3.10 -2.41
C4 0.16 0.99 -0.37 -0.07 -0.38 1.17
C5 0.07 0.98 1.04 -0.70 -3.05 0.51
C6 -0.45 -0.22 1.75 2.26 4.30 -12.32
C7 -0.93 -1.20 0.99 -1.37 -2.94 0.30
C8 -1.56 -2.41 1.60 0.09 -0.28 3.45
C9 -0.50 -3.21 2.35 -0.06 -0.19 -0.60
O10 -0.13 -3.05 3.47 0.01 0.45 0.69
O11 0.04 -4.15 1.56 1.55 -1.09 -0.09
C12 -0.85 -1.26 -0.35 0.86 2.37 -4.32
C13 -0.34 -0.13 -1.06 0.77 -0.32 0.49
H14 -0.59 2.15 -2.74 0.99 1.35 0.58
H15 0.19 3.68 -2.33 3.38 7.22 -3.64
H16 -1.15 3.10 -1.40 1.16 0.37 -0.33
H17 1.10 2.86 -0.24 -0.15 -0.22 -0.20
H18 2.43 2.70 -2.27 0.36 0.09 -0.08
H19 2.75 1.30 -1.15 0.12 0.64 0.05
H20 1.80 1.04 -2.54 0.18 1.11 0.38
H21 0.46 1.77 1.65 0.14 0.52 0.01
H22 -0.52 -0.17 2.64 -0.92 0.26 11.50
H23 -2.23 -2.13 2.43 0.10 0.14 -0.59
H24 -2.10 -3.05 0.96 -0.32 -0.39 -1.05
H25 0.84 -4.55 2.02 -1.51 0.75 -0.54
H26 -1.18 -2.05 -1.04 -0.07 -0.11 1.02
H27 -0.14 -0.16 -2.15 -0.50 -0.20 0.51